## Computed proton affinities of Cc1cc(B(O)O)co1 (gas phase, 298.15 K, from a machine-learned potential, ±0.5 kcal/mol)

ion formed,atom,proton affinity (kcal/mol)
Cc1cc(B(O)[OH2+])co1,O,186.0